**Calculated reaction thermochemistry (gas phase, 298.15 K, ±0.6 kcal/mol)**

reaction: heat of reaction (kcal/mol)
COC(=O)C1CC1 (methoxycarbonylcyclopropane) + [H][H] (hydrogen) ⇌ CCCC(=O)OC: -34.3
COC(=O)C1CC1 (methoxycarbonylcyclopropane) + O (water) ⇌ CO (methanol) + O=C(O)C1CC1 (carboxycyclopropane): 4.9
C[N+]([O-])=C[SiH3] + ClCl (chlorine) ⇌ [O-][N+](=C[SiH3])CCl + Cl (hydrogen chloride): -23.3
N#CCCC(O)C#N + C (methane) ⇌ CC(O)C#N + CCC#N: 2.1
N#CCCC(O)C#N + O (water) ⇌ N#CCCC(O)C(N)=O: -23.5
O=[N+]([O-])C1CCCC1Br ⇌ O=[N+]([O-])C1C=CCC1 + Br (hydrogen bromide): 14.1
O=[N+]([O-])C1CCCC1Br + 3 [H][H] (hydrogen) ⇌ NC1CCCC1Br + 2 O (water): -105.3
COC(=O)COC(=O)C(O)N(C)C + O (water) ⇌ CN(C)C(O)C(=O)O + COC(=O)CO: -0.3
COC(=O)COC(=O)C(O)N(C)C + ClCl (chlorine) ⇌ COC(=O)COC(=O)C(O)(Cl)N(C)C + Cl (hydrogen chloride): -30.8
C=COC(=O)Cc1ccc(F)cc1 + C (methane) ⇌ C=COC=O + CCc1ccc(F)cc1: 8.8
C=COC(=O)Cc1ccc(F)cc1 + O[N+](=O)[O-] (nitric acid) ⇌ C=COC(=O)Cc1ccc(F)c([N+](=O)[O-])c1 + O (water): -22.9